**Calculated conformers (gas phase, atoms numbered as in the SMILES, hydrogens last, ±0.004 eV)**

COC/C=N\CCO:

{"conformer": "1", "shape": "C1-O2-C3-C4 178°; O2-C3-C4-N5 176°; C4-N5-C6-C7 162°; N5-C6-C7-O8 56°; C6-C7-O8-H19 -49°; hydrogen bond O8-H···N5 2.27 Å", "delta_e_ev": 0.000}
{"conformer": "2", "shape": "C1-O2-C3-C4 75°; O2-C3-C4-N5 -169°; C4-N5-C6-C7 -170°; N5-C6-C7-O8 -56°; C6-C7-O8-H19 50°; hydrogen bond O8-H···N5 2.28 Å", "delta_e_ev": 0.031}
{"conformer": "3", "shape": "C1-O2-C3-C4 75°; O2-C3-C4-N5 -174°; C4-N5-C6-C7 173°; N5-C6-C7-O8 56°; C6-C7-O8-H19 -50°; hydrogen bond O8-H···N5 2.27 Å", "delta_e_ev": 0.036}
{"conformer": "4", "shape": "C1-O2-C3-C4 -179°; O2-C3-C4-N5 104°; C4-N5-C6-C7 -89°; N5-C6-C7-O8 77°; C6-C7-O8-H19 -62°; hydrogen bond O8-H···O2 2.05 Å", "delta_e_ev": 0.051}
{"conformer": "5", "shape": "C1-O2-C3-C4 -64°; O2-C3-C4-N5 -48°; C4-N5-C6-C7 -161°; N5-C6-C7-O8 57°; C6-C7-O8-H19 -56°", "delta_e_ev": 0.087}

19
COC/C=N\CCO conformer 1, 0.000 eV
C 3.53 -0.04 0.40
O 2.52 -0.19 -0.57
C 1.24 -0.04 -0.01
C 0.24 -0.17 -1.12
N -1.02 -0.17 -1.00
C -1.59 -0.01 0.34
C -3.04 0.40 0.19
O -3.75 -0.54 -0.60
H 4.49 -0.18 -0.10
H 3.51 0.96 0.84
H 3.43 -0.78 1.20
H 1.06 -0.80 0.76
H 1.15 0.94 0.48
H 0.66 -0.29 -2.11
H -1.05 0.73 0.94
H -1.55 -0.98 0.85
H -3.09 1.40 -0.26
H -3.53 0.44 1.16
H -3.20 -0.68 -1.38

19
COC/C=N\CCO conformer 2, 0.031 eV
C 0.63 -3.13 -0.38
O 1.63 -2.23 0.04
C 1.24 -0.89 -0.14
C 0.22 -0.46 0.88
N -0.46 0.61 0.87
C -0.28 1.53 -0.26
C -1.01 2.82 0.07
O -2.37 2.56 0.35
H -0.30 -3.00 0.18
H 0.41 -3.00 -1.45
H 1.01 -4.13 -0.22
H 2.14 -0.28 -0.04
H 0.85 -0.74 -1.16
H 0.10 -1.13 1.73
H 0.78 1.73 -0.45
H -0.71 1.09 -1.16
H -0.52 3.30 0.92
H -0.98 3.50 -0.78
H -2.37 1.85 1.00

19
COC/C=N\CCO conformer 3, 0.036 eV
C -3.11 -0.66 0.76
O -2.05 -1.59 0.92
C -0.90 -1.19 0.23
C -0.18 -0.07 0.95
N 0.83 0.58 0.53
C 1.37 0.25 -0.78
C 2.44 1.27 -1.12
O 3.42 1.32 -0.11
H -3.95 -1.04 1.34
H -2.83 0.33 1.14
H -3.39 -0.57 -0.29
H -0.24 -2.06 0.17
H -1.14 -0.89 -0.80
H -0.56 0.17 1.94
H 0.60 0.25 -1.55
H 1.82 -0.75 -0.75
H 1.97 2.25 -1.25
H 2.95 1.01 -2.05
H 2.94 1.40 0.72

19
COC/C=N\CCO conformer 4, 0.051 eV
C 2.42 -0.69 0.95
O 1.19 -0.03 1.19
C 0.09 -0.90 0.98
C -1.14 -0.07 1.23
N -1.94 0.43 0.38
C -1.77 0.20 -1.04
C -0.88 1.27 -1.66
O 0.49 1.07 -1.38
H 2.54 -1.53 1.63
H 2.48 -1.05 -0.08
H 3.21 0.03 1.13
H 0.12 -1.31 -0.03
H 0.14 -1.73 1.70
H -1.31 0.19 2.27
H -1.36 -0.78 -1.29
H -2.76 0.28 -1.50
H -0.98 1.24 -2.74
H -1.21 2.26 -1.32
H 0.65 1.11 -0.43

COC/C=N/CCl:

{"conformer": "1", "shape": "C1-O2-C3-C4 -73°; O2-C3-C4-N5 131°; C4-N5-C6-Cl7 116°", "delta_e_ev": 0.000}
{"conformer": "2", "shape": "C1-O2-C3-C4 -179°; O2-C3-C4-N5 -144°; C4-N5-C6-Cl7 112°", "delta_e_ev": 0.001}
{"conformer": "3", "shape": "C1-O2-C3-C4 73°; O2-C3-C4-N5 -138°; C4-N5-C6-Cl7 112°", "delta_e_ev": 0.012}
{"conformer": "4", "shape": "C1-O2-C3-C4 -75°; O2-C3-C4-N5 3°; C4-N5-C6-Cl7 -115°", "delta_e_ev": 0.046}

15
COC/C=N/CCl conformer 1, 0.000 eV
C -0.98 1.56 1.37
O -1.79 1.02 0.34
C -1.44 -0.31 0.05
C -0.13 -0.39 -0.67
N 0.79 -1.19 -0.30
C 1.99 -1.18 -1.09
Cl 3.35 -0.61 -0.09
H -1.10 0.99 2.29
H -1.32 2.59 1.52
H 0.08 1.57 1.10
H -2.23 -0.70 -0.59
H -1.38 -0.92 0.96
H -0.01 0.29 -1.53
H 2.23 -2.19 -1.39
H 1.94 -0.52 -1.96

15
COC/C=N/CCl conformer 2, 0.001 eV
C 1.35 -2.34 -1.10
O 0.29 -1.44 -0.85
C 0.67 -0.44 0.05
C -0.51 0.45 0.28
N -0.37 1.70 0.45
C -1.58 2.43 0.69
Cl -1.58 3.04 2.37
H 0.99 -3.09 -1.80
H 2.21 -1.83 -1.53
H 1.66 -2.84 -0.17
H 0.96 -0.88 1.01
H 1.51 0.15 -0.32
H -1.49 -0.05 0.30
H -2.49 1.84 0.57
H -1.61 3.31 0.05

15
COC/C=N/CCl conformer 3, 0.012 eV
C 1.39 1.54 1.20
O -0.01 1.71 1.22
C -0.62 1.26 0.02
C -0.63 -0.23 -0.07
N -0.35 -0.84 -1.15
C -0.44 -2.27 -1.11
Cl -1.80 -2.82 -2.12
H 1.77 1.92 2.14
H 1.67 0.49 1.10
H 1.84 2.10 0.37
H -1.65 1.62 0.05
H -0.12 1.67 -0.86
H -0.90 -0.77 0.85
H 0.46 -2.71 -1.54
H -0.61 -2.67 -0.11

15
COC/C=N/CCl conformer 4, 0.046 eV
C 1.79 0.58 -1.18
O 1.29 1.41 -0.15
C 0.91 0.71 0.99
C -0.39 -0.04 0.88
N -1.07 -0.10 -0.19
C -2.29 -0.85 -0.11
Cl -2.18 -2.27 -1.18
H 2.14 1.24 -1.97
H 2.64 -0.01 -0.81
H 1.02 -0.08 -1.57
H 1.68 -0.01 1.29
H 0.81 1.43 1.80
H -0.71 -0.55 1.80
H -2.52 -1.22 0.89
H -3.11 -0.24 -0.49

COC/C=N\CCl:

{"conformer": "1", "shape": "C1-O2-C3-C4 -180°; O2-C3-C4-N5 -156°; C4-N5-C6-Cl7 -63°", "delta_e_ev": 0.000}
{"conformer": "2", "shape": "C1-O2-C3-C4 -73°; O2-C3-C4-N5 147°; C4-N5-C6-Cl7 -79°", "delta_e_ev": 0.049}
{"conformer": "3", "shape": "C1-O2-C3-C4 -68°; O2-C3-C4-N5 -43°; C4-N5-C6-Cl7 -155°", "delta_e_ev": 0.083}
{"conformer": "4", "shape": "C1-O2-C3-C4 179°; O2-C3-C4-N5 -56°; C4-N5-C6-Cl7 -147°", "delta_e_ev": 0.087}
{"conformer": "5", "shape": "C1-O2-C3-C4 -68°; O2-C3-C4-N5 -46°; C4-N5-C6-Cl7 108°", "delta_e_ev": 0.091}

15
COC/C=N\CCl conformer 1, 0.000 eV
C -2.01 -0.02 1.66
O -0.68 0.41 1.50
C -0.10 -0.14 0.35
C 1.31 0.38 0.28
N 2.06 0.51 -0.74
C 1.53 0.17 -2.03
Cl 1.10 -1.57 -2.20
H -2.64 0.29 0.82
H -2.06 -1.11 1.75
H -2.39 0.42 2.58
H -0.67 0.13 -0.55
H -0.09 -1.23 0.40
H 1.72 0.69 1.24
H 2.29 0.34 -2.79
H 0.64 0.74 -2.27

15
COC/C=N\CCl conformer 2, 0.049 eV
C -1.65 0.74 1.26
O -1.45 1.26 -0.04
C -0.51 0.51 -0.76
C 0.88 0.75 -0.23
N 1.87 -0.05 -0.16
C 1.69 -1.39 -0.65
Cl 0.80 -2.40 0.53
H -0.72 0.73 1.84
H -2.38 1.37 1.75
H -2.03 -0.29 1.21
H -0.56 0.86 -1.79
H -0.77 -0.55 -0.74
H 1.04 1.77 0.14
H 2.66 -1.86 -0.76
H 1.14 -1.45 -1.59

15
COC/C=N\CCl conformer 3, 0.083 eV
C -1.17 1.50 0.06
O 0.17 1.20 0.40
C 0.88 0.65 -0.69
C 0.41 -0.73 -1.10
N 0.11 -1.70 -0.34
C 0.23 -1.53 1.08
Cl 0.46 -3.13 1.84
H -1.62 1.95 0.94
H -1.72 0.60 -0.21
H -1.21 2.21 -0.77
H 1.93 0.60 -0.38
H 0.82 1.32 -1.56
H 0.31 -0.91 -2.17
H 1.08 -0.92 1.39
H -0.68 -1.12 1.50

15
COC/C=N\CCl conformer 4, 0.087 eV
C 2.08 -0.72 0.27
O 0.96 0.14 0.39
C 0.37 0.37 -0.87
C -0.83 1.27 -0.69
N -1.83 1.06 0.08
C -1.85 -0.14 0.86
Cl -3.53 -0.68 1.07
H 1.78 -1.69 -0.14
H 2.48 -0.86 1.27
H 2.84 -0.29 -0.38
H 0.05 -0.58 -1.33
H 1.08 0.85 -1.55
H -0.85 2.19 -1.26
H -1.31 -0.98 0.43
H -1.46 0.06 1.86

COC/C=N/COc1ccccc1:

{"conformer": "1", "shape": "C1-O2-C3-C4 69°; O2-C3-C4-N5 -140°; C4-N5-C6-O7 -7°; N5-C6-O7-C8 -79°; C6-O7-C8-C9 6°", "delta_e_ev": 0.000}
{"conformer": "2", "shape": "C1-O2-C3-C4 70°; O2-C3-C4-N5 -134°; C4-N5-C6-O7 2°; N5-C6-O7-C8 82°; C6-O7-C8-C9 171°", "delta_e_ev": 0.022}
{"conformer": "3", "shape": "C1-O2-C3-C4 178°; O2-C3-C4-N5 140°; C4-N5-C6-O7 -4°; N5-C6-O7-C8 -81°; C6-O7-C8-C9 8°", "delta_e_ev": 0.025}
{"conformer": "4", "shape": "C1-O2-C3-C4 -176°; O2-C3-C4-N5 -140°; C4-N5-C6-O7 -2°; N5-C6-O7-C8 -84°; C6-O7-C8-C9 12°", "delta_e_ev": 0.027}
{"conformer": "5", "shape": "C1-O2-C3-C4 -81°; O2-C3-C4-N5 -135°; C4-N5-C6-O7 -2°; N5-C6-O7-C8 -81°; C6-O7-C8-C9 -171°", "delta_e_ev": 0.074}

COC/C=N\C[S@](C)=O:

{"conformer": "1", "shape": "C1-O2-C3-C4 75°; O2-C3-C4-N5 -160°; C4-N5-C6-S7 89°; N5-C6-S7-C8 56°", "delta_e_ev": 0.000}
{"conformer": "2", "shape": "C1-O2-C3-C4 176°; O2-C3-C4-N5 87°; C4-N5-C6-S7 89°; N5-C6-S7-C8 55°", "delta_e_ev": 0.052}
{"conformer": "3", "shape": "C1-O2-C3-C4 -175°; O2-C3-C4-N5 -154°; C4-N5-C6-S7 -89°; N5-C6-S7-C8 -178°", "delta_e_ev": 0.058}
{"conformer": "4", "shape": "C1-O2-C3-C4 -74°; O2-C3-C4-N5 156°; C4-N5-C6-S7 -94°; N5-C6-S7-C8 -179°", "delta_e_ev": 0.072}

COCC/N=C\C(C)=O:

{"conformer": "1", "shape": "C1-O2-C3-C4 -86°; O2-C3-C4-N5 -70°; C3-C4-N5-C6 84°; N5-C6-C7-C8 -136°", "delta_e_ev": 0.000}
{"conformer": "2", "shape": "C1-O2-C3-C4 179°; O2-C3-C4-N5 -68°; C3-C4-N5-C6 94°; N5-C6-C7-C8 -128°", "delta_e_ev": 0.010}
{"conformer": "3", "shape": "C1-O2-C3-C4 177°; O2-C3-C4-N5 -68°; C3-C4-N5-C6 98°; N5-C6-C7-C8 -125°", "delta_e_ev": 0.011}
{"conformer": "4", "shape": "C1-O2-C3-C4 -107°; O2-C3-C4-N5 67°; C3-C4-N5-C6 -116°; N5-C6-C7-C8 93°", "delta_e_ev": 0.094}